# Computed enthalpies of isomers (gas phase, 298.15 K)

## C9H16O2 (±0.5 kcal/mol)

{"isomer": "COC(=O)[C@H]1CCCC1(C)C", "relative_enthalpy_kcal_per_mol": 0.0}
{"isomer": "CC[C@H]1CCC(=O)[C@@H](CO)C1", "relative_enthalpy_kcal_per_mol": 5.8}
{"isomer": "C=C[C@H](CC)OC(=O)CCC", "relative_enthalpy_kcal_per_mol": 13.9}
{"isomer": "CCO[C@H]1CC[C@H](C(C)=O)C1", "relative_enthalpy_kcal_per_mol": 16.7}
{"isomer": "CC(C)[C@H]1OCCC[C@@H]1C=O", "relative_enthalpy_kcal_per_mol": 19.0}
{"isomer": "C1CC[C@H]2OCOCC[C@@H]2C1", "relative_enthalpy_kcal_per_mol": 19.6}
{"isomer": "CC(=O)C/C=C\\[C@H](O)C(C)C", "relative_enthalpy_kcal_per_mol": 21.5}
{"isomer": "CC(=O)/C=C/OCC(C)(C)C", "relative_enthalpy_kcal_per_mol": 23.0}
{"isomer": "COC(=O)CCCCC1CC1", "relative_enthalpy_kcal_per_mol": 25.0}
{"isomer": "COC[C@H]1C=CCC[C@H]1CO", "relative_enthalpy_kcal_per_mol": 33.0}
{"isomer": "C=C[C@H](OC/C=C\\O)C(C)C", "relative_enthalpy_kcal_per_mol": 44.7}
{"isomer": "CC#C[C@](O)(CC(C)C)OC", "relative_enthalpy_kcal_per_mol": 54.5}

## C11H8BrN (±0.2 kcal/mol)

{"isomer": "C=C(/C=C/Br)c1ccc(C#N)cc1", "relative_enthalpy_kcal_per_mol": 0.0}
{"isomer": "C=C(/C=C\\Br)c1ccc(C#N)cc1", "relative_enthalpy_kcal_per_mol": 1.5}

## C4H4ClF3 (±0.18 kcal/mol)

{"isomer": "FC(F)(F)/C=C/CCl", "relative_enthalpy_kcal_per_mol": 0.0}
{"isomer": "FC(F)(F)/C=C\\CCl", "relative_enthalpy_kcal_per_mol": 2.6}

## C6H7NO5 (±0.2 kcal/mol)

{"isomer": "COC(=O)[C@H]1C(=O)N[C@@H]1C(=O)O", "relative_enthalpy_kcal_per_mol": 0.0}
{"isomer": "COC(=O)[C@H]1C(=O)N[C@H]1C(=O)O", "relative_enthalpy_kcal_per_mol": 0.8}